Calculated molecules in contact (gas phase, best geometry found, against the relaxed molecules far apart, ±0.4 kJ/mol)

pair	binding energy (kJ/mol)	closest contact
C1=C([C@@H]2CO2)C1 with chlorobenzene (Clc1ccccc1)	15.1	O···H 2.32 Å